# Computed bonds broken and formed (gas phase, 298.15 K, bond dissociation enthalpies in kJ/mol, from a machine-learned potential, ±2 kJ/mol)

COC(=O)N(F)C(=O)O + O → COC(=O)O + O=C(O)NF
Broken: C-N in COC(=O)N(F)C(=O)O 353.0, O-H in O 496.4
Formed: C-O in COC(=O)O 468.3, N-H in O=C(O)NF 393.8
ΔH = 849.4 - 862.1 = -12.7 kJ/mol

COC(=O)N(OC(F)(F)F)C(=O)O + S → CS + O=C(O)N(OC(F)(F)F)C(=O)O
Broken: C-O in COC(=O)N(OC(F)(F)F)C(=O)O 388.4, S-H in S 380.5
Formed: C-S in CS 311.1, O-H in O=C(O)N(OC(F)(F)F)C(=O)O 476.1
ΔH = 768.9 - 787.2 = -18.3 kJ/mol

COC(=O)N(Oc1ccccc1)C(=O)O + F → COC(=O)N(F)Oc1ccccc1 + O=CO
Broken: N-C in COC(=O)N(Oc1ccccc1)C(=O)O 332.6, F-H in F 570.3
Formed: N-F in COC(=O)N(F)Oc1ccccc1 231.3, C-H in O=CO 411.6
ΔH = 902.9 - 642.9 = 260.0 kJ/mol

COCN(C(=O)O)[N+](=O)[O-] + CCl → C + O=C(O)N(COCCl)[N+](=O)[O-]
Broken: H-C in COCN(C(=O)O)[N+](=O)[O-] 409.2, C-Cl in CCl 349.7
Formed: H-C in C 438.0, C-Cl in O=C(O)N(COCCl)[N+](=O)[O-] 349.9
ΔH = 758.9 - 787.9 = -29.0 kJ/mol